Calculated conformers (isolated molecules, atoms numbered as in the SMILES, hydrogens last, ±0.1 kcal/mol):

C=C(COC1(C(=O)OC)CC1)[C@@H]1CCNC1:

conformer: shape, ΔE (kcal/mol)
1: C1-C2-C3-O4 127°; C2-C3-O4-C5 -180°; C3-O4-C5-C6 -77°; O4-C5-C6-O7 177°; C5-C6-O8-C9 -179°, 0.00
2: C1-C2-C3-O4 -123°; C2-C3-O4-C5 -161°; C3-O4-C5-C6 79°; O4-C5-C6-O7 -178°; C5-C6-O8-C9 179°, 0.64
3: C1-C2-C3-O4 -110°; C2-C3-O4-C5 -170°; C3-O4-C5-C6 76°; O4-C5-C6-O7 -1°; C5-C6-O8-C9 -179°, 0.93
4: C1-C2-C3-O4 -4°; C2-C3-O4-C5 176°; C3-O4-C5-C6 76°; O4-C5-C6-O7 -178°; C5-C6-O8-C9 179°, 1.33
5: C1-C2-C3-O4 92°; C2-C3-O4-C5 173°; C3-O4-C5-C6 77°; O4-C5-C6-O7 -179°; C5-C6-O8-C9 179°, 1.41

C=C(CO[C@@H]1CNC[C@@H]1Cl)NN:

1: C1-C2-C3-O4 134°; C2-C3-O4-C5 -69°; C3-O4-C5-C6 -91°; C1-C2-N11-N12 -16°; C2-N11-N12-H25 79°, 0.00
2: C1-C2-C3-O4 134°; C2-C3-O4-C5 170°; C3-O4-C5-C6 -175°; C1-C2-N11-N12 -17°; C2-N11-N12-H25 -36°, 0.14
3: C1-C2-C3-O4 -131°; C2-C3-O4-C5 71°; C3-O4-C5-C6 -148°; C1-C2-N11-N12 18°; C2-N11-N12-H25 34°, 0.69
4: C1-C2-C3-O4 -141°; C2-C3-O4-C5 65°; C3-O4-C5-C6 -148°; C1-C2-N11-N12 -19°; C2-N11-N12-H25 -36°, 1.51
5: C1-C2-C3-O4 134°; C2-C3-O4-C5 175°; C3-O4-C5-C6 -81°; C1-C2-N11-N12 -17°; C2-N11-N12-H25 -36°, 2.26

C=C(CO[C@@H]1CNC[C@H]1Cl)NN:

1: C1-C2-C3-O4 130°; C2-C3-O4-C5 -81°; C3-O4-C5-C6 -161°; C1-C2-N11-N12 -19°; C2-N11-N12-H25 -33°, 0.00
2: C1-C2-C3-O4 -132°; C2-C3-O4-C5 -171°; C3-O4-C5-C6 -78°; C1-C2-N11-N12 17°; C2-N11-N12-H25 35°, 2.71
3: C1-C2-C3-O4 -137°; C2-C3-O4-C5 66°; C3-O4-C5-C6 -166°; C1-C2-N11-N12 -18°; C2-N11-N12-H25 -36°, 2.73
4: C1-C2-C3-O4 -141°; C2-C3-O4-C5 89°; C3-O4-C5-C6 68°; C1-C2-N11-N12 18°; C2-N11-N12-H25 -77°, 3.80
5: C1-C2-C3-O4 74°; C2-C3-O4-C5 78°; C3-O4-C5-C6 46°; C1-C2-N11-N12 -17°; C2-N11-N12-H25 82°; hydrogen bond N11-H···N7 2.07 Å, 4.09

C=C(CS(=O)(=O)c1nn[nH]n1)N[C@@]12CCCN[C@H]1SCCC2:

1: C1-C2-C3-S4 -118°; C2-C3-S4-O5 -75°; C3-S4-C7-N8 44°; C1-C2-N12-C13 1°; C2-N12-C13-C14 57°; N12 on C13 axial; C22 on C13 equatorial; S19 on C18 equatorial; N12 on C13 axial; C14 on C13 equatorial; N17 on C18 equatorial, 0.00
2: C1-C2-C3-S4 110°; C2-C3-S4-O5 -31°; C3-S4-C7-N8 30°; C1-C2-N12-C13 4°; C2-N12-C13-C14 62°, 0.71
3: C1-C2-C3-S4 106°; C2-C3-S4-O5 -165°; C3-S4-C7-N8 100°; C1-C2-N12-C13 -6°; C2-N12-C13-C14 64°, 1.63
4: C1-C2-C3-S4 104°; C2-C3-S4-O5 -164°; C3-S4-C7-N8 100°; C1-C2-N12-C13 -3°; C2-N12-C13-C14 63°, 2.71
5: C1-C2-C3-S4 46°; C2-C3-S4-O5 -69°; C3-S4-C7-N8 51°; C1-C2-N12-C13 12°; C2-N12-C13-C14 53°, 5.74

C=C(CSc1cc(SC)nc(Oc2nnns2)n1)[Si](C)(C)C:

1: C1-C2-C3-S4 107°; C2-C3-S4-C5 -70°; C3-S4-C5-C6 147°; C6-C7-S8-C9 -179°; N10-C11-O12-C13 172°, 0.00
2: C1-C2-C3-S4 -3°; C2-C3-S4-C5 76°; C3-S4-C5-C6 -176°; C6-C7-S8-C9 179°; N10-C11-O12-C13 133°, 0.46
3: C1-C2-C3-S4 104°; C2-C3-S4-C5 112°; C3-S4-C5-C6 174°; C6-C7-S8-C9 -179°; N10-C11-O12-C13 -150°, 1.47
4: C1-C2-C3-S4 21°; C2-C3-S4-C5 70°; C3-S4-C5-C6 -165°; C6-C7-S8-C9 175°; N10-C11-O12-C13 43°, 1.78
5: C1-C2-C3-S4 112°; C2-C3-S4-C5 159°; C3-S4-C5-C6 -178°; C6-C7-S8-C9 176°; N10-C11-O12-C13 26°, 2.60

C=C(CSc1ccccc1COc1nccnn1)c1ccsn1:

1: C1-C2-C3-S4 98°; C2-C3-S4-C5 -61°; C3-S4-C5-C6 -82°; C9-C10-C11-O12 54°; C10-C11-O12-C13 177°, 0.00
2: C1-C2-C3-S4 -89°; C2-C3-S4-C5 -66°; C3-S4-C5-C6 -71°; C9-C10-C11-O12 88°; C10-C11-O12-C13 172°, 1.40
3: C1-C2-C3-S4 -97°; C2-C3-S4-C5 -67°; C3-S4-C5-C6 92°; C9-C10-C11-O12 -106°; C10-C11-O12-C13 79°, 1.65
4: C1-C2-C3-S4 -97°; C2-C3-S4-C5 -83°; C3-S4-C5-C6 -79°; C9-C10-C11-O12 22°; C10-C11-O12-C13 166°, 2.11
5: C1-C2-C3-S4 110°; C2-C3-S4-C5 -60°; C3-S4-C5-C6 93°; C9-C10-C11-O12 -1°; C10-C11-O12-C13 179°, 3.76